Calculated proton affinities (isolated molecules, 298.15 K, ±0.02 eV)

[C-]#[N+]CCC(C)=O

ion formed,atom,proton affinity (eV)
[C-]#[N+]CCC(C)=[OH+],O,8.267

CC(=O)NC(Br)CO

ion formed,atom,proton affinity (eV)
CC(=[OH+])NC(Br)CO,O,9.139

CC(=O)CCC(=O)Cl

ion formed,atom,proton affinity (eV)
CC(=[OH+])CCC(=O)Cl,O,8.678

CP[Si](C)(C)C

ion formed,atom,proton affinity (eV)
C[PH2+][Si](C)(C)C,P,9.719

C=COCC(=C)N(C)C

ion formed,atom,proton affinity (eV)
C=COCC(=C)[NH+](C)C,N,9.766

CC(=O)C=CCCN

ion formed,atom,proton affinity (eV)
CC(=O)C=CCC[NH3+],N,10.042
CC(=[OH+])C=CCCN,O,9.066

CC(=O)N1CCCC1

ion formed,atom,proton affinity (eV)
CC(=[OH+])N1CCCC1,O,9.633